**Conformers (computed, isolated molecules, atoms numbered as in the SMILES, hydrogens last, machine-learned potential, ±0.4 kJ/mol)**

**COC[C@@H]1C[C@@H]1CC#N**

conformer,shape,relative energy (kJ/mol)
1,C1-O2-C3-C4 177°; O2-C3-C4-C5 23°; C5-C6-C7-C8 -142°,0.00
2,C1-O2-C3-C4 177°; O2-C3-C4-C5 143°; C5-C6-C7-C8 82°,1.44
3,C1-O2-C3-C4 -179°; O2-C3-C4-C5 22°; C5-C6-C7-C8 85°,4.58
4,C1-O2-C3-C4 64°; O2-C3-C4-C5 126°; C5-C6-C7-C8 -161°,4.61
5,C1-O2-C3-C4 -178°; O2-C3-C4-C5 -82°; C5-C6-C7-C8 -146°,5.51

**COC[C@@H]1C[C@H]1CC#N**

conformer,shape,relative energy (kJ/mol)
1,C1-O2-C3-C4 177°; O2-C3-C4-C5 147°; C5-C6-C7-C8 33°,0.00
2,C1-O2-C3-C4 -178°; O2-C3-C4-C5 38°; C5-C6-C7-C8 38°,0.44
3,C1-O2-C3-C4 179°; O2-C3-C4-C5 150°; C5-C6-C7-C8 -84°,0.95
4,C1-O2-C3-C4 178°; O2-C3-C4-C5 35°; C5-C6-C7-C8 152°,1.26
5,C1-O2-C3-C4 -177°; O2-C3-C4-C5 -81°; C5-C6-C7-C8 153°,2.20

**COC[C@@H]1C[C@@H]1F**

conformer,shape,relative energy (kJ/mol)
1,C1-O2-C3-C4 -73°; O2-C3-C4-C5 164°,0.00
2,C1-O2-C3-C4 -178°; O2-C3-C4-C5 158°,0.54
3,C1-O2-C3-C4 -66°; O2-C3-C4-C5 -68°,4.18
4,C1-O2-C3-C4 70°; O2-C3-C4-C5 -94°,4.26

**COC[C@@H]1C[C@H]1NC(C)=O**

conformer,shape,relative energy (kJ/mol)
1,C1-O2-C3-C4 176°; O2-C3-C4-C5 31°; C5-C6-N7-C8 139°; C6-N7-C8-C9 174°,0.00
2,C1-O2-C3-C4 178°; O2-C3-C4-C5 151°; C5-C6-N7-C8 -75°; C6-N7-C8-C9 -173°,1.38
3,C1-O2-C3-C4 -177°; O2-C3-C4-C5 -81°; C5-C6-N7-C8 143°; C6-N7-C8-C9 175°,1.39
4,C1-O2-C3-C4 178°; O2-C3-C4-C5 153°; C5-C6-N7-C8 150°; C6-N7-C8-C9 -10°,1.69
5,C1-O2-C3-C4 -177°; O2-C3-C4-C5 37°; C5-C6-N7-C8 148°; C6-N7-C8-C9 -10°,4.38

**COC[C@@H]1C[C@@H]1[N+](=O)[O-]**

conformer,shape,relative energy (kJ/mol)
1,C1-O2-C3-C4 -177°; O2-C3-C4-C5 145°; C5-C6-N7-O8 -18°,0.00
2,C1-O2-C3-C4 -74°; O2-C3-C4-C5 165°; C5-C6-N7-O8 165°,1.38
3,C1-O2-C3-C4 -178°; O2-C3-C4-C5 -87°; C5-C6-N7-O8 164°,4.30
4,C1-O2-C3-C4 68°; O2-C3-C4-C5 141°; C5-C6-N7-O8 163°,7.03
5,C1-O2-C3-C4 165°; O2-C3-C4-C5 22°; C5-C6-N7-O8 41°,11.18

**COC[C@@H]1C[C@H]1[N+](=O)[O-]**

conformer,shape,relative energy (kJ/mol)
1,C1-O2-C3-C4 178°; O2-C3-C4-C5 33°; C5-C6-N7-O8 -148°,0.00
2,C1-O2-C3-C4 179°; O2-C3-C4-C5 152°; C5-C6-N7-O8 -145°,3.89
3,C1-O2-C3-C4 -179°; O2-C3-C4-C5 -82°; C5-C6-N7-O8 33°,5.03
4,C1-O2-C3-C4 -69°; O2-C3-C4-C5 162°; C5-C6-N7-O8 29°,5.71
5,C1-O2-C3-C4 -70°; O2-C3-C4-C5 -73°; C5-C6-N7-O8 -147°,7.63